Computed bond strengths (isolated molecules, 298.15 K, from a machine-learned potential, ±0.5 kcal/mol)

**CC#CCN=C(Cc1ccco1)OC**

bond	radicals formed	bond dissociation enthalpy (kcal/mol)
C-N	[CH2]C#CC + COC(=[N])Cc1ccco1	67.8
C-O	CC#CCN=C([O])Cc1ccco1 + [CH3] (methyl radical)	72.5
C-C	CC#CCN=[C]OC + [CH2]c1ccco1	78.9
C-H	CC#CCN=C([CH]c1ccco1)OC + [H] (hydrogen atom)	80.3
C-H	CC#C[CH]N=C(Cc1ccco1)OC + [H] (hydrogen atom)	80.6
C-H	[CH2]C#CCN=C(Cc1ccco1)OC + [H] (hydrogen atom)	90.9
C-O	CC#CCN=[C]Cc1ccco1 + C[O] (methoxy radical)	97.7
C-H	[CH2]OC(Cc1ccco1)=NCC#CC + [H] (hydrogen atom)	99.1
C-C	[CH2]C(=NCC#CC)OC + [c]1ccco1	105.0
C-C	[C]#CC + [CH2]N=C(Cc1ccco1)OC	111.9
C-H	CC#CCN=C(Cc1c[c]co1)OC + [H] (hydrogen atom)	119.5
C-H	CC#CCN=C(Cc1cc[c]o1)OC + [H] (hydrogen atom)	119.9
C-H	CC#CCN=C(Cc1[c]cco1)OC + [H] (hydrogen atom)	120.4
C-C	[CH3] (methyl radical) + [C]#CCN=C(Cc1ccco1)OC	125.3

**CCCC(=NCc1ccncc1)OC**

bond	radicals formed	bond dissociation enthalpy (kcal/mol)
C-N	CCCC(=[N])OC + [CH2]c1ccncc1	68.5
C-O	CCCC([O])=NCc1ccncc1 + [CH3] (methyl radical)	73.1
C-H	CCCC(=N[CH]c1ccncc1)OC + [H] (hydrogen atom)	77.9
C-C	[CH2]C (ethyl radical) + [CH2]C(=NCc1ccncc1)OC	82.4
C-C	[CH3] (methyl radical) + [CH2]CC(=NCc1ccncc1)OC	90.5
C-H	CC[CH]C(=NCc1ccncc1)OC + [H] (hydrogen atom)	92.1
C-C	[CH2]N=C(CCC)OC + [c]1ccncc1	92.2
C-C	[CH2]CC + CO[C]=NCc1ccncc1	94.7
C-O	CCC[C]=NCc1ccncc1 + C[O] (methoxy radical)	96.8
C-H	[CH2]OC(CCC)=NCc1ccncc1 + [H] (hydrogen atom)	98.9
C-H	C[CH]CC(=NCc1ccncc1)OC + [H] (hydrogen atom)	99.3
C-H	[CH2]CCC(=NCc1ccncc1)OC + [H] (hydrogen atom)	102.0
C-H	CCCC(=NCc1c[c]ncc1)OC + [H] (hydrogen atom)	107.2
C-H	CCCC(=NCc1[c]cncc1)OC + [H] (hydrogen atom)	113.8

**CCCN=C(C)OC**

bond	radicals formed	bond dissociation enthalpy (kcal/mol)
C-O	CCCN=C(C)[O] + [CH3] (methyl radical)	71.5
C-C	[CH2]C (ethyl radical) + [CH2]N=C(C)OC	78.3
C-N	[CH2]CC + COC(C)=[N]	80.2
C-H	CC[CH]N=C(C)OC + [H] (hydrogen atom)	88.0
C-C	[CH3] (methyl radical) + [CH2]CN=C(C)OC	90.4
C-C	CCCN=[C]OC + [CH3] (methyl radical)	94.6
C-H	[CH2]C(=NCCC)OC + [H] (hydrogen atom)	95.4
C-O	C[C]=NCCC + C[O] (methoxy radical)	95.7
C-H	[CH2]OC(C)=NCCC + [H] (hydrogen atom)	99.0
C-H	C[CH]CN=C(C)OC + [H] (hydrogen atom)	99.6
C-H	[CH2]CCN=C(C)OC + [H] (hydrogen atom)	101.5

**CCN=C(C)OC**

bond	radicals formed	bond dissociation enthalpy (kcal/mol)
C-O	CCN=C(C)[O] + [CH3] (methyl radical)	71.8
C-C	[CH3] (methyl radical) + [CH2]N=C(C)OC	78.9
C-N	[CH2]C (ethyl radical) + COC(C)=[N]	79.6
C-H	C[CH]N=C(C)OC + [H] (hydrogen atom)	87.2
C-C	CCN=[C]OC + [CH3] (methyl radical)	94.5
C-H	[CH2]C(=NCC)OC + [H] (hydrogen atom)	95.4
C-O	C[C]=NCC + C[O] (methoxy radical)	95.6
C-H	[CH2]OC(C)=NCC + [H] (hydrogen atom)	98.9
C-H	[CH2]CN=C(C)OC + [H] (hydrogen atom)	102.2